Enthalpies of isomers of C7H9NO2 (calculated, gas phase, 298.15 K, ±0.2 kcal/mol):

| isomer | relative enthalpy (kcal/mol) |
| --- | --- |
| C#CC[C@H]1C(=O)N[C@H]1OC | 0.6 |
| C#CC[C@H]1C(=O)N[C@@H]1OC | 0.0 |